**Conformers, calculated (isolated molecules, atoms numbered as in the SMILES, hydrogens last, ±0.4 kJ/mol)**

**CS[C@H]1C[N@]1OC(C)=O**

conformer: shape | energy above the lowest (kJ/mol)
- 1: C1-S2-C3-C4 -147°; C4-N5-O6-C7 -151°; N5-O6-C7-C8 -176° | 0.0
- 2: C1-S2-C3-C4 -147°; C4-N5-O6-C7 -152°; N5-O6-C7-C8 -174° | 0.1
- 3: C1-S2-C3-C4 -26°; C4-N5-O6-C7 84°; N5-O6-C7-C8 177° | 11.5
- 4: C1-S2-C3-C4 -149°; C4-N5-O6-C7 152°; N5-O6-C7-C8 -2° | 11.7

18
CS[C@H]1C[N@]1OC(C)=O conformer 1, 0.0 kJ/mol
C -2.32 -1.55 -0.49
S -1.01 -2.58 0.19
C 0.12 -1.32 0.67
C 1.57 -1.59 0.59
N 0.94 -0.72 -0.42
O 1.29 0.63 -0.04
C 0.35 1.53 -0.43
C 0.82 2.92 -0.11
O -0.70 1.23 -0.93
H -3.08 -2.23 -0.87
H -2.76 -0.93 0.29
H -1.93 -0.94 -1.29
H -0.21 -0.61 1.41
H 2.21 -1.09 1.31
H 1.92 -2.53 0.20
H 0.24 3.63 -0.70
H 0.65 3.11 0.95
H 1.88 3.03 -0.32

18
CS[C@H]1C[N@]1OC(C)=O conformer 2, 0.1 kJ/mol
C -0.14 -2.83 -0.32
S -0.36 -2.00 -1.91
C 0.11 -0.36 -1.45
C -0.56 0.78 -2.10
N -0.92 0.43 -0.72
O -0.25 1.41 0.11
C 0.03 0.92 1.34
C 0.59 2.01 2.22
O -0.12 -0.22 1.67
H -0.51 -3.84 -0.46
H -0.72 -2.31 0.44
H 0.91 -2.85 -0.04
H 1.12 -0.21 -1.09
H 0.01 1.69 -2.22
H -1.34 0.60 -2.82
H 0.64 2.96 1.69
H -0.06 2.11 3.09
H 1.57 1.71 2.56

18
CS[C@H]1C[N@]1OC(C)=O conformer 3, 11.5 kJ/mol
C -1.04 -2.09 2.39
S -0.52 -2.83 0.83
C -0.49 -1.40 -0.22
C -1.27 -0.16 -0.04
N 0.17 -0.18 0.27
O 0.92 0.37 -0.84
C 0.99 1.72 -0.77
C 1.84 2.24 -1.90
O 0.41 2.39 0.04
H -0.91 -2.87 3.14
H -0.40 -1.25 2.63
H -2.08 -1.80 2.36
H -0.25 -1.67 -1.24
H -1.56 0.38 -0.94
H -1.89 0.00 0.83
H 2.32 3.16 -1.58
H 2.58 1.51 -2.21
H 1.19 2.46 -2.75

18
CS[C@H]1C[N@]1OC(C)=O conformer 4, 11.7 kJ/mol
C 2.40 -0.52 -1.27
S 2.44 0.85 -0.11
C 1.16 0.32 0.98
C 0.34 1.32 1.69
N -0.23 0.58 0.55
O -1.04 -0.48 1.09
C -2.08 -0.85 0.28
C -2.26 -0.10 -1.01
O -2.78 -1.75 0.66
H 3.15 -0.33 -2.03
H 1.42 -0.59 -1.74
H 2.63 -1.46 -0.77
H 1.30 -0.64 1.47
H 0.48 2.37 1.50
H -0.05 1.04 2.66
H -3.13 -0.51 -1.51
H -2.38 0.96 -0.81
H -1.37 -0.20 -1.63

**CS[C@H]1C[N@@]1OC(C)=O**

- 1: C1-S2-C3-C4 -170°; C4-N5-O6-C7 150°; N5-O6-C7-C8 179° | 0.0
- 2: C1-S2-C3-C4 -170°; C4-N5-O6-C7 150°; N5-O6-C7-C8 176° | 0.6
- 3: C1-S2-C3-C4 51°; C4-N5-O6-C7 147°; N5-O6-C7-C8 178° | 16.6
- 4: C1-S2-C3-C4 -147°; C4-N5-O6-C7 -174°; N5-O6-C7-C8 1° | 17.4

18
CS[C@H]1C[N@@]1OC(C)=O conformer 1, 0.0 kJ/mol
C -0.78 1.75 1.61
S -1.58 0.33 0.83
C -0.44 -0.93 1.31
C -0.57 -2.27 0.71
N 0.63 -1.47 0.40
O 0.46 -1.00 -0.94
C 1.05 0.20 -1.14
C 0.86 0.63 -2.57
O 1.62 0.83 -0.29
H 0.21 1.90 1.20
H -0.73 1.61 2.69
H -1.41 2.61 1.40
H -0.07 -0.85 2.32
H -0.38 -3.16 1.29
H -1.27 -2.38 -0.11
H -0.15 1.03 -2.67
H 0.96 -0.22 -3.24
H 1.58 1.40 -2.81

18
CS[C@H]1C[N@@]1OC(C)=O conformer 2, 0.6 kJ/mol
C 1.17 -2.11 0.75
S 0.79 -0.55 1.58
C -0.95 -0.49 1.29
C -1.69 0.75 1.61
N -1.59 0.33 0.20
O -0.64 1.21 -0.41
C 0.03 0.62 -1.43
C 0.94 1.61 -2.10
O -0.09 -0.54 -1.74
H 0.91 -2.04 -0.30
H 0.64 -2.93 1.23
H 2.24 -2.26 0.87
H -1.46 -1.44 1.39
H -1.09 1.61 1.87
H -2.68 0.71 2.02
H 0.99 2.54 -1.55
H 1.93 1.17 -2.18
H 0.56 1.79 -3.10

18
CS[C@H]1C[N@@]1OC(C)=O conformer 3, 16.6 kJ/mol
C -0.12 -2.25 1.60
S 0.81 -0.76 1.18
C 1.01 -0.99 -0.57
C -0.14 -1.30 -1.45
N 0.50 0.01 -1.56
O -0.39 0.96 -0.94
C 0.30 1.97 -0.35
C -0.68 2.95 0.24
O 1.49 2.03 -0.28
H -1.08 -2.28 1.10
H -0.28 -2.20 2.68
H 0.45 -3.14 1.37
H 1.99 -1.33 -0.88
H -1.12 -1.29 -0.99
H -0.02 -1.93 -2.31
H -1.14 2.50 1.11
H -0.14 3.85 0.53
H -1.46 3.19 -0.48

18
CS[C@H]1C[N@@]1OC(C)=O conformer 4, 17.4 kJ/mol
C -0.53 -2.32 -0.31
S -1.11 -1.20 -1.61
C 0.21 -0.04 -1.59
C -0.10 1.37 -1.91
N 0.33 1.04 -0.56
O -0.83 1.07 0.29
C -0.53 0.90 1.61
C 0.91 0.72 1.99
O -1.45 0.89 2.38
H -0.59 -1.84 0.66
H 0.48 -2.65 -0.51
H -1.19 -3.18 -0.33
H 1.19 -0.43 -1.85
H -1.15 1.61 -2.01
H 0.59 1.98 -2.48
H 1.48 1.60 1.69
H 0.95 0.59 3.07
H 1.35 -0.13 1.48